A molecule relaxed and distorted: calculated positions (Å); atoms in the order of the SMILES, hydrogens last

CC[C@@H](N)C(=O)NCCF

230.9 kJ/mol higher:
atom x y z
C1 -0.705 1.663 1.223
C2 -1.244 0.269 1.687
C3 -1.371 -0.807 0.624
N4 -2.143 -0.415 -0.463
C5 0.015 -1.076 0.055
O6 0.887 -1.584 0.918
N7 0.382 -0.596 -1.020
C8 1.747 -0.703 -1.618
C9 2.662 0.332 -0.980
F10 2.173 1.604 -1.492
H11 0.181 1.481 0.961
H12 -1.377 1.975 0.436
H13 -0.805 2.433 2.086
H14 -2.347 0.455 2.040
H15 -0.763 -0.087 2.477
H16 -1.692 -1.724 1.089
H17 -2.969 0.047 -0.184
H18 -2.424 -1.175 -1.088
H19 -0.322 -0.061 -1.580
H20 2.107 -1.729 -1.225
H21 1.700 -0.655 -2.625
H22 3.601 0.194 -1.337
H23 2.640 0.304 0.123

Relaxed:
atom x y z
C1 -0.765 1.618 1.222
C2 -1.321 0.280 1.693
C3 -1.352 -0.797 0.609
N4 -2.188 -0.371 -0.515
C5 0.076 -1.083 0.160
O6 0.868 -1.647 0.902
N7 0.395 -0.659 -1.081
C8 1.753 -0.747 -1.562
C9 2.631 0.348 -1.007
F10 2.170 1.581 -1.454
H11 0.273 1.526 0.907
H12 -1.332 2.014 0.381
H13 -0.803 2.347 2.030
H14 -2.340 0.408 2.068
H15 -0.724 -0.104 2.518
H16 -1.700 -1.727 1.069
H17 -3.015 0.098 -0.171
H18 -2.503 -1.170 -1.049
H19 -0.291 -0.090 -1.550
H20 2.166 -1.707 -1.253
H21 1.744 -0.699 -2.649
H22 3.659 0.233 -1.351
H23 2.601 0.352 0.081